Computed conformers (isolated molecules, atoms numbered as in the SMILES, hydrogens last, ±0.004 eV)

**C=Cc1cccc(C(=O)CCN)c1**

conformer: shape, ΔE (eV)
- 1: C1-C2-C3-C4 5°; C6-C7-C8-O9 180°; C7-C8-C10-C11 179°; C8-C10-C11-N12 -68°; C10-C11-N12-H24 -170°, 0.000
- 2: C1-C2-C3-C4 -176°; C6-C7-C8-O9 -179°; C7-C8-C10-C11 -178°; C8-C10-C11-N12 68°; C10-C11-N12-H24 170°, 0.001
- 3: C1-C2-C3-C4 -164°; C6-C7-C8-O9 -2°; C7-C8-C10-C11 -177°; C8-C10-C11-N12 66°; C10-C11-N12-H24 -74°, 0.005
- 4: C1-C2-C3-C4 -8°; C6-C7-C8-O9 -180°; C7-C8-C10-C11 -176°; C8-C10-C11-N12 66°; C10-C11-N12-H24 -61°, 0.034
- 5: C1-C2-C3-C4 173°; C6-C7-C8-O9 179°; C7-C8-C10-C11 -177°; C8-C10-C11-N12 66°; C10-C11-N12-H24 57°, 0.034

**C=C(C)[C@@H]1C(=O)NC(=O)[C@H]1[Si](C)(C)C**

- 1: C1-C2-C4-C5 -130°; C8-C10-Si11-C12 173°, 0.000
- 2: C1-C2-C4-C5 96°; C8-C10-Si11-C12 176°, 0.009

**C=CCOC/C=C\C(C)C**

- 1: C1-C2-C3-O4 -129°; C2-C3-O4-C5 74°; C3-O4-C5-C6 75°; O4-C5-C6-C7 -117°; C6-C7-C8-C9 -111°, 0.000
- 2: C1-C2-C3-O4 -126°; C2-C3-O4-C5 -176°; C3-O4-C5-C6 -71°; O4-C5-C6-C7 115°; C6-C7-C8-C9 -121°, 0.047
- 3: C1-C2-C3-O4 126°; C2-C3-O4-C5 175°; C3-O4-C5-C6 -72°; O4-C5-C6-C7 118°; C6-C7-C8-C9 -122°, 0.049
- 4: C1-C2-C3-O4 -1°; C2-C3-O4-C5 -179°; C3-O4-C5-C6 179°; O4-C5-C6-C7 -70°; C6-C7-C8-C9 -131°, 0.058
- 5: C1-C2-C3-O4 -1°; C2-C3-O4-C5 -178°; C3-O4-C5-C6 179°; O4-C5-C6-C7 129°; C6-C7-C8-C9 -116°, 0.059

**CC(=O)Nc1cc(S(C)(=O)=O)[nH]n1**

- 1: C1-C2-N4-C5 -177°; C2-N4-C5-C6 -6°; C6-C7-S8-C9 73°, 0.000
- 2: C1-C2-N4-C5 -177°; C2-N4-C5-C6 -7°; C6-C7-S8-C9 72°, 0.002
- 3: C1-C2-N4-C5 -4°; C2-N4-C5-C6 18°; C6-C7-S8-C9 -79°, 0.172
- 4: C1-C2-N4-C5 1°; C2-N4-C5-C6 -4°; C6-C7-S8-C9 79°, 0.172
- 5: C1-C2-N4-C5 -1°; C2-N4-C5-C6 175°; C6-C7-S8-C9 78°, 0.177

**O=C(O)c1ccc(Cc2ccccc2)[nH]1**

- 1: O1-C2-O3-H16 0°; O1-C2-C4-C5 -180°; C6-C7-C8-C9 134°; C7-C8-C9-C10 -61°, 0.000
- 2: O1-C2-O3-H16 0°; O1-C2-C4-C5 180°; C6-C7-C8-C9 5°; C7-C8-C9-C10 80°, 0.029
- 3: O1-C2-O3-H16 0°; O1-C2-C4-C5 -1°; C6-C7-C8-C9 -143°; C7-C8-C9-C10 69°, 0.048
- 4: O1-C2-O3-H16 0°; O1-C2-C4-C5 -180°; C6-C7-C8-C9 -68°; C7-C8-C9-C10 103°, 0.064

**COc1ccc(CP)cc1**

- 1: C1-O2-C3-C4 -178°; C5-C6-C7-P8 89°; C6-C7-P8-H18 -47°, 0.000
- 2: C1-O2-C3-C4 -1°; C5-C6-C7-P8 85°; C6-C7-P8-H18 164°, 0.013